# Reaction enthalpies from bond strengths, computed (isolated molecules, 298.15 K, bond dissociation enthalpies in kJ/mol, ±2 kJ/mol)

NCc1cnsc1 + O → OCc1cnsc1 + N
Broken: C-N in NCc1cnsc1 310, O-H in O 496
Formed: C-O in OCc1cnsc1 343, N-H in N 449
ΔH = 806 - 792 = 14 kJ/mol

NCc1n[nH]c(O)n1 + C → COc1nc(CN)n[nH]1 + [H][H]
Broken: O-H in NCc1n[nH]c(O)n1 353, C-H in C 438
Formed: O-C in COc1nc(CN)n[nH]1 264, H-H in [H][H] 435
ΔH = 791 - 699 = 92 kJ/mol

NCc1nccnc1O + F → NF + Cc1nccnc1O
Broken: N-C in NCc1nccnc1O 312, F-H in F 570
Formed: N-F in NF 292, C-H in Cc1nccnc1O 377
ΔH = 882 - 669 = 213 kJ/mol